Calculated electron affinities of radicals (gas phase, 298.15 K, from a machine-learned potential, ±1.8 kJ/mol)

radical        anion           electron affinity (kJ/mol)
CP(C)C1CC1[S]  CP(C)C1CC1[S-]  202.5